Electron affinities of radicals (computed, isolated molecules, 298.15 K, ±2 kJ/mol):

radical,anion,electron affinity (kJ/mol)
O=C1[CH]C(c2ccco2)CC=C1,O=C1C=CCC(c2ccco2)[CH-]1,186